## Enthalpies of homolysis, computed (gas phase, 298.15 K, some bonds left out, from a machine-learned potential, ±1.9 kJ/mol)

### O=CCOC(=O)CCl

bond,radicals formed,enthalpy of homolysis (kJ/mol)
C-Cl,[CH2]C(=O)OCC=O + [Cl],317.5
C-O,[CH2]C=O + [O]C(=O)CCl,336.1
C-C,[CH]=O + [CH2]OC(=O)CCl,338.4
C-C,O=[C]OCC=O + [CH2]Cl,372.3
C-H,O=C[CH]OC(=O)CCl + [H],373.8
C-H,O=[C]COC(=O)CCl + [H],375.7
C-H,O=CCOC(=O)[CH]Cl + [H],382.4
C-O,[O]CC=O + O=[C]CCl,409.5

### c1nc2c(o1)CCCC2

bond,radicals formed,enthalpy of homolysis (kJ/mol)
C-H,[CH]1CCCc2ncoc21 + [H],358.3
C-H,[CH]1CCCc2ocnc21 + [H],372.3
C-H,[CH]1CCc2ocnc2C1 + [H],415.0
C-H,[CH]1CCc2ncoc2C1 + [H],415.6
C-H,[c]1nc2c(o1)CCCC2 + [H],494.8

### CP(C)c1ccsn1

bond,radicals formed,enthalpy of homolysis (kJ/mol)
C-P,[CH3] + C[P]c1ccsn1,294.5
C-P,C[P]C + [c]1ccsn1,354.6
C-H,[CH2]P(C)c1ccsn1 + [H],409.5
C-H,CP(C)c1[c]csn1 + [H],485.5
C-H,CP(C)c1c[c]sn1 + [H],488.1

### CC(N)CCF

bond,radicals formed,enthalpy of homolysis (kJ/mol)
C-C,[CH3] + N[CH]CCF,344.6
C-C,C[CH]N + [CH2]CF,350.3
C-N,C[CH]CCF + [NH2],361.2
C-H,C[C](N)CCF + [H],379.1
C-C,[CH2]C(C)N + [CH2]F,387.9
C-H,CC(N)C[CH]F + [H],414.4
N-H,CC([NH])CCF + [H],418.4
C-H,CC(N)[CH]CF + [H],422.9
C-H,[CH2]C(N)CCF + [H],427.0
C-F,[CH2]CC(C)N + [F],471.9

### CS(=O)(=O)CC(=O)OO

bond,radicals formed,enthalpy of homolysis (kJ/mol)
O-O,CS(=O)(=O)CC([O])=O + [OH],196.3
C-S,C[S](=O)=O + [CH2]C(=O)OO,266.7
C-S,[CH3] + O=C(C[S](=O)=O)OO,311.6
C-O,CS(=O)(=O)C[C]=O + [O]O,344.2
O-H,CS(=O)(=O)CC(=O)O[O] + [H],411.0
C-H,CS(=O)(=O)[CH]C(=O)OO + [H],425.3
C-H,[CH2]S(=O)(=O)CC(=O)OO + [H],441.4

### C=C(C)C=CCC#N

bond,radicals formed,enthalpy of homolysis (kJ/mol)
C-H,C=C(C)C=C[CH]C#N + [H],323.7
C-H,[CH2]C(=C)C=CCC#N + [H],380.5
C-C,C=[C]C=CCC#N + [CH3],389.9
C-C,[CH]=CC(=C)C + [CH2]C#N,394.8
C-C,[CH2]C=CC(=C)C + [C]#N,424.1
C-H,C=C(C)[C]=CCC#N + [H],437.2
C-H,C=C(C)C=[C]CC#N + [H],462.6
C-H,[CH]=C(C)C=CCC#N + [H],472.8
C-C,C=[C]C + [CH]=CCC#N,480.9

### [N-]=[N+]=NC=CO

bond,radicals formed,enthalpy of homolysis (kJ/mol)
O-H,[N-]=[N+]=NC=C[O] + [H],318.9
C-N,[N]=[N+]=[N-] + [CH]=CO,367.1
C-O,[CH]=CN=[N+]=[N-] + [OH],465.8
C-H,[N-]=[N+]=N[C]=CO + [H],466.1
C-H,[N-]=[N+]=NC=[C]O + [H],477.3

### C=Cc1ccon1

bond,radicals formed,enthalpy of homolysis (kJ/mol)
C-H,C=[C]c1ccon1 + [H],453.0
C-H,[CH]=Cc1ccon1 + [H],467.0
C-H,C=Cc1c[c]on1 + [H],496.3
C-H,C=Cc1[c]con1 + [H],506.9
C-C,[CH]=C + [c]1ccon1,509.6